# Reaction enthalpies from bond strengths (computed, gas phase, 298.15 K, bond dissociation enthalpies in kcal/mol, ±0.5 kcal/mol)

CCCNC(=O)C(C)N + CCl (chloromethane) -> CC (ethane) + CCCNC(=O)C(N)Cl; broken C-C in CCCNC(=O)C(C)N 78.8, C-Cl in CCl (chloromethane) 83.6; formed C-C in CC (ethane) 90.0, C-Cl in CCCNC(=O)C(N)Cl 74.6; ΔH 162.4 - 164.6 = -2.2 kcal/mol

CCCNC(=O)C(N)F + OO (hydrogen peroxide) -> NC(F)C(=O)NCCO + CO (methanol); broken C-C in CCCNC(=O)C(N)F 90.3, O-O in OO (hydrogen peroxide) 50.1; formed C-O in NC(F)C(=O)NCCO 96.3, C-O in CO (methanol) 91.8; ΔH 140.4 - 188.1 = -47.7 kcal/mol